Bonds broken and formed, calculated (gas phase, 298.15 K, bond dissociation enthalpies in kJ/mol, machine-learned potential, ±2 kJ/mol)

CCC1CCCC1NC(C)=O + OO (hydrogen peroxide) -> CC(=O)NC1CCCC1CCO + O (water): ΔH -263.3 kJ/mol
  broken: C-H in CCC1CCCC1NC(C)=O 425.2, O-O in OO (hydrogen peroxide) 209.5
  formed: C-O in CC(=O)NC1CCCC1CCO 401.6, H-O in O (water) 496.4